# Geometry and vibrations, calculated (isolated molecules, Å, at the energy minimum)

## C=CC[C@H]1C(=O)NC(=O)[C@H]1c1ccc(C)cc1, C14H15NO2

32
C14H15NO2
H 2.990 1.075 3.609
C 0.121 -0.884 1.530
C -1.027 -0.506 -2.984
H 4.124 0.037 2.754
H 1.078 -0.479 3.402
C 2.283 0.395 0.373
H 3.822 1.669 2.169
C 0.168 -0.758 0.146
H -1.053 2.052 1.332
H 3.124 0.895 -0.090
C -2.101 1.825 1.184
H -2.700 -0.620 -1.750
H -2.765 1.963 2.025
C -1.664 -0.286 -1.620
H -1.659 -1.823 -0.051
N -0.389 -1.734 -2.938
H -0.679 1.532 -0.997
C -0.382 -2.329 -1.686
H 0.017 -2.170 -3.751
C 1.140 -0.374 2.327
C -0.955 -1.310 -0.702
H -0.725 -1.376 1.991
O 0.037 -3.430 -1.447
H -3.606 1.158 -0.104
O -1.082 0.213 -3.949
H -2.074 1.750 -2.043
C -2.551 1.389 0.009
C -1.689 1.177 -1.197
H 1.339 -0.006 -1.501
C 1.268 -0.116 -0.425
C 2.236 0.274 1.762
C 3.353 0.797 2.621

Vibrational wavenumbers, cm⁻¹: 30, 31, 39, 50, 89, 92, 124, 147, 174, 179, 233, 291, 334, 356, 378, 411, 414, 428, 489, 520, 557, 608, 644, 645, 651, 665, 696, 725, 748, 798, 826, 833, 852, 892, 924, 938, 944, 949, 966, 984, 1011, 1015, 1034, 1042, 1065, 1105, 1133, 1147, 1199, 1209, 1221, 1225, 1243, 1247, 1278, 1296, 1321, 1332, 1340, 1353, 1365, 1370, 1381, 1418, 1448, 1461, 1492, 1497, 1502, 1555, 1624, 1665, 1695, 1800, 1842, 3022, 3040, 3052, 3105, 3106, 3107, 3129, 3135, 3145, 3163, 3172, 3182, 3189, 3235, 3621
Zero-point energy: 687.8 kJ/mol
Entropy at 298.15 K (vibrations below 60 cm^-1 counted as 60): 532.8 J/(mol K)
Rotational constants (GHz): 0.676, 0.364, 0.298

## C=CC[C@H]1C(=O)NC(=O)[C@H]1c1ccc(N)cc1, C13H14N2O2

31
C13H14N2O2
H 2.394 0.692 0.573
H -0.582 2.452 0.872
H -0.648 -1.580 2.603
C -1.626 -0.000 1.550
H -0.084 2.952 2.582
C 0.006 0.555 -2.441
C 1.870 1.556 -1.309
N -0.585 -3.262 0.337
O -2.719 -2.715 0.999
H 0.361 2.573 -4.021
C 1.010 1.525 -2.407
C -1.541 -2.468 0.947
H 1.381 -1.115 1.558
C 0.717 -0.319 -0.294
H 1.667 3.253 -3.247
H -0.792 -4.171 -0.046
C 0.569 -1.288 0.855
C 0.690 -2.716 0.328
H -0.918 0.848 3.459
H -1.747 0.363 0.530
O 1.678 -3.280 -0.063
C 1.721 0.645 -0.273
C -0.997 1.062 2.397
H -0.663 0.507 -3.291
C -0.133 -0.352 -1.401
H -2.620 -0.248 1.928
C -0.530 2.217 1.928
C -0.808 -1.285 1.560
H -0.922 -1.092 -1.462
N 1.190 2.398 -3.480
H 2.661 2.294 -1.269

Vibrational wavenumbers, cm⁻¹: 30, 37, 51, 89, 92, 123, 147, 179, 179, 236, 286, 292, 349, 381, 388, 415, 417, 428, 495, 526, 557, 602, 617, 644, 645, 651, 666, 704, 727, 756, 810, 829, 837, 848, 891, 920, 938, 942, 950, 958, 970, 1015, 1031, 1039, 1092, 1106, 1143, 1150, 1199, 1205, 1222, 1225, 1245, 1279, 1297, 1311, 1322, 1337, 1353, 1354, 1369, 1371, 1382, 1460, 1475, 1492, 1560, 1633, 1657, 1676, 1695, 1801, 1842, 3021, 3051, 3104, 3105, 3135, 3144, 3163, 3172, 3182, 3189, 3234, 3571, 3621, 3675
Zero-point energy: 659.8 kJ/mol
Entropy at 298.15 K (vibrations below 60 cm^-1 counted as 60): 520.1 J/(mol K)
Rotational constants (GHz): 0.676, 0.363, 0.298

## C=CC[C@H]1C(=O)NC(=O)[C@@H]1c1ccc(N)cc1, C13H14N2O2

31
C13H14N2O2
H 3.148 1.120 1.910
C -0.428 -0.787 -2.257
H -2.102 -1.471 -3.344
C -2.526 2.101 -0.344
H -2.066 4.106 -0.809
H -3.267 0.559 0.920
C 1.221 -1.701 0.130
N 4.024 -1.317 2.503
C 2.283 -2.012 0.964
H -3.255 2.012 -1.144
C -0.352 -0.036 -0.932
H -0.295 1.021 -1.212
C 2.993 -1.001 1.617
H 0.700 -2.503 -0.378
H 1.269 1.661 0.418
H -1.645 1.118 1.331
H 4.699 -0.582 2.630
C -2.608 -0.736 -1.435
C 1.545 0.625 0.573
C -2.313 0.884 0.501
H -1.643 -1.150 0.381
C 0.832 -0.377 -0.078
O 0.467 -1.069 -3.008
H 2.571 -3.045 1.108
N -1.769 -1.068 -2.483
H 4.475 -2.197 2.315
C -1.725 -0.286 -0.284
C -1.878 3.253 -0.173
H -1.154 3.374 0.622
O -3.811 -0.821 -1.453
C 2.609 0.324 1.412

Vibrational wavenumbers, cm⁻¹: 24, 27, 58, 72, 74, 123, 133, 164, 199, 228, 268, 280, 357, 372, 392, 415, 417, 430, 512, 528, 552, 610, 628, 635, 639, 651, 658, 698, 739, 766, 814, 828, 838, 847, 875, 919, 931, 943, 948, 968, 969, 1029, 1034, 1054, 1091, 1094, 1146, 1169, 1182, 1202, 1204, 1229, 1259, 1288, 1309, 1317, 1324, 1332, 1348, 1357, 1370, 1378, 1386, 1458, 1474, 1484, 1563, 1634, 1659, 1677, 1693, 1799, 1840, 3030, 3041, 3048, 3094, 3139, 3151, 3165, 3165, 3181, 3184, 3234, 3568, 3621, 3670
Zero-point energy: 659.2 kJ/mol
Entropy at 298.15 K (vibrations below 60 cm^-1 counted as 60): 525.8 J/(mol K)
Rotational constants (GHz): 0.781, 0.299, 0.251